**Enthalpies of homolysis of CC(C)CO[SiH2]CCO, calculated (gas phase, 298.15 K, ±0.5 kcal/mol)**

bond: radicals formed; enthalpy of homolysis (kcal/mol)
- C-C: [CH3] (methyl radical) + C[CH]CO[SiH2]CCO; 90.2
- C-C: C[CH]C (isopropyl radical) + [CH2]O[SiH2]CCO; 85.8
- C-O: [CH2]C(C)C + [O][SiH2]CCO; 95.8
- O-Si: CC(C)C[O] + OCC[SiH2]; 115.6
- C-Si: CC(C)CO[SiH2] + [CH2]CO; 89.6
- C-C: [CH2][SiH2]OCC(C)C + [CH2]O; 84.3
- C-O: [CH2]C[SiH2]OCC(C)C + [OH] (hydroxyl radical); 92.1
- C-H: [CH2]C(C)CO[SiH2]CCO + [H] (hydrogen atom); 100.3
- C-H: C[C](C)CO[SiH2]CCO + [H] (hydrogen atom); 96.6
- C-H: CC(C)[CH]O[SiH2]CCO + [H] (hydrogen atom); 96.0
- Si-H: CC(C)CO[SiH]CCO + [H] (hydrogen atom); 92.2
- C-H: CC(C)CO[SiH2][CH]CO + [H] (hydrogen atom); 98.5
- C-H: CC(C)CO[SiH2]C[CH]O + [H] (hydrogen atom); 92.8
- O-H: CC(C)CO[SiH2]CC[O] + [H] (hydrogen atom); 105.7